## Conformers of C#CC/C=C/P, calculated (isolated molecules, atoms numbered as in the SMILES, hydrogens last, ±0.004 eV)

| conformer | shape | ΔE (eV) |
| --- | --- | --- |
| 1 | C2-C3-C4-C5 1°; C4-C5-P6-H12 18° | 0.000 |
| 2 | C2-C3-C4-C5 -125°; C4-C5-P6-H12 -114° | 0.031 |
| 3 | C2-C3-C4-C5 -122°; C4-C5-P6-H12 17° | 0.033 |
| 4 | C2-C3-C4-C5 0°; C4-C5-P6-H12 -47° | 0.087 |

13
C#CC/C=C/P conformer 1, 0.000 eV
C 1.498 -0.500 2.376
C 0.701 -0.899 1.564
C -0.263 -1.366 0.573
C -0.511 -0.401 -0.558
C 0.087 0.782 -0.709
P -0.100 1.872 -2.147
H 2.199 -0.160 3.096
H 0.082 -2.317 0.161
H -1.211 -1.581 1.070
H -1.240 -0.736 -1.289
H 0.821 1.091 0.028
H -1.277 1.288 -2.665
H -0.785 2.927 -1.501

13
C#CC/C=C/P conformer 2, 0.031 eV
C 1.060 -1.214 -2.681
C 1.053 -1.084 -1.483
C 1.013 -0.914 -0.029
C -0.249 -0.231 0.422
C -0.265 0.875 1.169
P -1.748 1.650 1.874
H 1.071 -1.332 -3.735
H 1.085 -1.900 0.437
H 1.880 -0.341 0.298
H -1.180 -0.689 0.106
H 0.681 1.315 1.472
H -1.713 2.844 1.118
H -2.689 1.020 1.032

13
C#CC/C=C/P conformer 3, 0.033 eV
C 2.950 0.917 -0.863
C 2.122 0.163 -0.417
C 1.090 -0.736 0.103
C -0.296 -0.218 -0.176
C -1.200 0.026 0.774
P -2.827 0.786 0.508
H 3.683 1.578 -1.250
H 1.227 -0.868 1.176
H 1.217 -1.716 -0.362
H -0.536 -0.038 -1.218
H -0.926 -0.140 1.812
H -2.883 0.591 -0.889
H -3.621 -0.346 0.803

13
C#CC/C=C/P conformer 4, 0.087 eV
C -1.884 -1.903 1.113
C -1.666 -0.911 0.465
C -1.391 0.289 -0.319
C 0.069 0.644 -0.429
C 1.075 -0.037 0.121
P 2.851 0.391 -0.011
H -2.084 -2.776 1.682
H -1.801 0.163 -1.323
H -1.928 1.134 0.118
H 0.275 1.536 -1.011
H 0.844 -0.924 0.699
H 2.893 0.628 -1.403
H 2.746 1.766 0.298